**Conformers (calculated, gas phase, atoms numbered as in the SMILES, hydrogens last, machine-learned potential, ±0.1 kcal/mol)**

COc1nc(O[C@@](C)(O[C@@](C)(S)/C=N/O)[C@H](C#N)/C=C/NN)n[nH]1

conformer  shape                                                                                       ΔE (kcal/mol)
1          C1-O2-C3-N4 -8°; N4-C5-O6-C7 81°; C5-O6-C7-C8 170°; O6-C7-O9-C10 -68°; C7-O9-C10-C11 157°   0.00
2          C1-O2-C3-N4 -1°; N4-C5-O6-C7 -107°; C5-O6-C7-C8 172°; O6-C7-O9-C10 -71°; C7-O9-C10-C11 51°  3.23
3          C1-O2-C3-N4 3°; N4-C5-O6-C7 54°; C5-O6-C7-C8 37°; O6-C7-O9-C10 -41°; C7-O9-C10-C11 -41°     4.01
4          C1-O2-C3-N4 -1°; N4-C5-O6-C7 107°; C5-O6-C7-C8 13°; O6-C7-O9-C10 -82°; C7-O9-C10-C11 55°    5.42

COc1nc(O[C@@](C)(O[C@@](C)(S)/C=N\O)[C@H](C#N)/C=C/NN)n[nH]1

conformer  shape                                                                                        ΔE (kcal/mol)
1          C1-O2-C3-N4 -1°; N4-C5-O6-C7 -171°; C5-O6-C7-C8 57°; O6-C7-O9-C10 -30°; C7-O9-C10-C11 -166°  0.00
2          C1-O2-C3-N4 0°; N4-C5-O6-C7 -93°; C5-O6-C7-C8 -58°; O6-C7-O9-C10 71°; C7-O9-C10-C11 -153°    2.16
3          C1-O2-C3-N4 3°; N4-C5-O6-C7 44°; C5-O6-C7-C8 43°; O6-C7-O9-C10 -80°; C7-O9-C10-C11 163°      5.11
4          C1-O2-C3-N4 -2°; N4-C5-O6-C7 176°; C5-O6-C7-C8 68°; O6-C7-O9-C10 48°; C7-O9-C10-C11 -36°     5.21
5          C1-O2-C3-N4 -1°; N4-C5-O6-C7 -164°; C5-O6-C7-C8 52°; O6-C7-O9-C10 -73°; C7-O9-C10-C11 -89°   6.16

COc1nc(O[C@@](C)(O[C@@](C)(S)/C=N\O)[C@H](C#N)/C=C\NN)n[nH]1

conformer  shape                                                                                       ΔE (kcal/mol)
1          C1-O2-C3-N4 -2°; N4-C5-O6-C7 63°; C5-O6-C7-C8 -174°; O6-C7-O9-C10 -75°; C7-O9-C10-C11 -88°  0.00
2          C1-O2-C3-N4 1°; N4-C5-O6-C7 -129°; C5-O6-C7-C8 39°; O6-C7-O9-C10 -27°; C7-O9-C10-C11 -168°  0.52
3          C1-O2-C3-N4 178°; N4-C5-O6-C7 47°; C5-O6-C7-C8 43°; O6-C7-O9-C10 -87°; C7-O9-C10-C11 160°   2.09
4          C1-O2-C3-N4 -1°; N4-C5-O6-C7 -170°; C5-O6-C7-C8 59°; O6-C7-O9-C10 -76°; C7-O9-C10-C11 53°   2.59

COc1cccn1[C@@H](B(O)O)c1cccnn1

conformer  shape                                                                                                                           ΔE (kcal/mol)
1          C1-O2-C3-C4 -9°; C6-N7-C8-B9 133°; N7-C8-B9-O10 -32°; C8-B9-O10-H25 -176°; C8-B9-O11-H26 -3°; hydrogen bond O11-H···N17 1.87 Å  0.00
2          C1-O2-C3-C4 4°; C6-N7-C8-B9 124°; N7-C8-B9-O10 46°; C8-B9-O10-H25 5°; C8-B9-O11-H26 -178°                                       3.76
3          C1-O2-C3-C4 3°; C6-N7-C8-B9 -117°; N7-C8-B9-O10 23°; C8-B9-O10-H25 -10°; C8-B9-O11-H26 -178°                                    8.18
4          C1-O2-C3-C4 28°; C6-N7-C8-B9 142°; N7-C8-B9-O10 146°; C8-B9-O10-H25 -10°; C8-B9-O11-H26 12°                                     9.70
5          C1-O2-C3-C4 1°; C6-N7-C8-B9 -167°; N7-C8-B9-O10 -114°; C8-B9-O10-H25 -174°; C8-B9-O11-H26 179°                                  11.10

C=C(C)C(=O)C(=O)C(N)=O

conformer  shape                                                                     ΔE (kcal/mol)
1          C1-C2-C4-O5 178°; C2-C4-C6-O7 79°; C4-C6-C8-N9 -167°; C6-C8-N9-H16 -178°  0.00
2          C1-C2-C4-O5 -6°; C2-C4-C6-O7 -85°; C4-C6-C8-N9 165°; C6-C8-N9-H16 2°      2.07

C[C@@H](c1ccccc1)[C@H]1CC[C@@H]2CC[C@@H]2[C@@H]1N(C)C

conformer  shape                                                                                                                                       ΔE (kcal/mol)
1          C1-C2-C3-C4 -156°; C1-C2-C9-C10 -64°; C15-C16-N17-C18 -64°; C2 on C9 equatorial; C13 on C12 axial; C14 on C15 axial; N17 on C16 equatorial  0.00
2          C1-C2-C3-C4 43°; C1-C2-C9-C10 158°; C15-C16-N17-C18 67°; C2 on C9 equatorial; C13 on C12 axial; C14 on C15 axial; N17 on C16 equatorial     1.02
3          C1-C2-C3-C4 48°; C1-C2-C9-C10 160°; C15-C16-N17-C18 -62°; C2 on C9 equatorial; C13 on C12 axial; C14 on C15 axial; N17 on C16 equatorial    1.04
4          C1-C2-C3-C4 65°; C1-C2-C9-C10 26°; C15-C16-N17-C18 -61°; C2 on C9 equatorial; C13 on C12 axial; C14 on C15 axial; N17 on C16 equatorial     2.12
5          C1-C2-C3-C4 26°; C1-C2-C9-C10 -59°; C15-C16-N17-C18 140°; C2 on C9 equatorial; C13 on C12 axial; C14 on C15 axial; N17 on C16 equatorial    2.68